One bond to hydrogen stretched or pressed: calculated positions (Å) and forces (eV/Å, ±0.009); atoms in the order of the SMILES, hydrogens last

molecule,bond,relaxed length (Å),length (Å),"force on H, away from its neighbour (eV/Å)",energy above the relaxed shape (eV)
CC(C)(C)/C=N/C(=O)COC(F)(F)F,C4–H23,1.08,1.30,-3.94,0.52
CC(=O)N/C=C/N(C)CC(C)(C)C,C9–H23,1.09,1.32,-3.77,0.51

CC(C)(C)/C=N/C(=O)COC(F)(F)F

26
positions, forces
C 1.84 0.65 1.42 0.01 0.04 0.00
C 1.60 -0.41 0.36 0.23 -0.08 0.18
C 1.20 -1.74 1.00 -0.04 0.01 0.02
C 2.86 -0.61 -0.49 2.44 -1.07 1.96
C 0.49 -0.01 -0.57 0.02 -0.01 -0.06
N -0.15 1.08 -0.46 0.02 0.01 0.00
C -1.11 1.39 -1.42 -0.03 0.00 0.00
O -0.88 1.57 -2.59 0.01 0.00 0.02
C -2.50 1.67 -0.86 0.00 0.01 -0.02
O -2.78 0.94 0.34 0.01 0.01 0.01
C -3.27 -0.29 0.14 -0.03 -0.03 0.01
F -2.49 -1.02 -0.67 0.00 0.00 -0.01
F -4.48 -0.29 -0.41 0.03 0.00 0.00
F -3.34 -0.90 1.31 0.00 0.01 0.00
H 2.65 0.33 2.08 -0.01 -0.01 -0.03
H 2.12 1.60 0.98 0.00 -0.02 0.01
H 0.95 0.81 2.02 -0.02 0.00 0.01
H 0.30 -1.63 1.60 0.00 0.00 -0.01
H 1.01 -2.50 0.24 0.00 -0.01 0.00
H 2.00 -2.10 1.64 0.00 0.02 -0.02
H 2.69 -1.35 -1.28 0.15 -0.07 0.12
H 3.16 0.32 -0.97 0.16 -0.05 0.12
H 3.84 -1.03 0.26 -2.94 1.26 -2.30
H 0.25 -0.72 -1.36 0.00 -0.01 -0.01
H -3.24 1.47 -1.63 0.00 0.00 0.00
H -2.55 2.72 -0.58 0.00 -0.01 0.00

CC(=O)N/C=C/N(C)CC(C)(C)C

33
positions, forces
C -5.58 -0.12 1.02 0.00 -0.03 0.01
C -4.49 0.23 0.04 0.00 0.02 -0.02
O -4.72 0.78 -1.03 0.00 -0.01 0.01
N -3.23 -0.12 0.42 -0.01 -0.01 -0.01
C -2.11 0.13 -0.39 0.07 -0.01 0.00
C -0.86 -0.16 0.02 -0.13 0.05 0.05
N 0.31 0.12 -0.68 0.07 -0.18 0.15
C 0.14 0.62 -2.02 0.02 -0.04 -0.05
C 1.43 -0.78 -0.46 -1.03 -2.41 1.72
C 2.62 -0.14 0.26 -0.14 -0.25 0.19
C 3.14 1.06 -0.52 -0.01 0.01 -0.08
C 3.72 -1.19 0.37 0.05 0.04 -0.03
C 2.19 0.31 1.65 0.00 0.02 0.01
H -6.34 -0.70 0.50 0.01 0.01 0.01
H -5.23 -0.68 1.88 -0.01 0.02 -0.02
H -6.05 0.81 1.36 0.00 0.00 0.00
H -3.10 -0.57 1.31 0.01 -0.01 0.01
H -2.36 0.59 -1.33 -0.01 0.01 0.00
H -0.70 -0.63 0.98 0.01 0.01 -0.01
H 1.11 0.83 -2.45 0.01 0.00 -0.01
H -0.39 -0.10 -2.67 -0.02 -0.01 -0.01
H -0.44 1.55 -2.01 0.01 -0.01 0.02
H 1.03 -1.82 0.24 1.20 2.93 -2.05
H 1.77 -1.17 -1.43 -0.06 -0.14 0.07
H 2.36 1.83 -0.61 0.00 0.00 0.00
H 3.99 1.51 -0.02 -0.02 -0.03 0.01
H 3.45 0.77 -1.53 0.00 0.01 0.02
H 3.37 -2.07 0.92 -0.03 -0.02 0.02
H 4.05 -1.52 -0.62 0.00 0.00 0.01
H 4.59 -0.79 0.89 0.00 0.00 0.00
H 1.37 1.02 1.59 0.01 0.00 0.00
H 3.02 0.78 2.18 0.01 0.01 0.00
H 1.86 -0.55 2.25 0.00 -0.01 -0.02